Electron affinities of radicals, calculated (isolated molecules, 298.15 K, ±0.5 kcal/mol)

radical,anion,electron affinity (kcal/mol)
[O]Cc1cocc1C1CC1,[O-]Cc1cocc1C1CC1,50.6